# Proton affinities of C=C=CCC(=O)O, calculated (gas phase, 298.15 K, from a machine-learned potential, ±1.8 kJ/mol)

ion formed,atom,proton affinity (kJ/mol)
C=C=CCC(O)=[OH+],O,823.7